**Effects of one substituent (calculated, isolated molecules, 298.15 K, ±2 kJ/mol)**

Bond dissociation enthalpy:

substituent	molecule	product	bond dissociation enthalpy (kJ/mol)
vinyl	C=CCC=C=O	C=C[CH]C=C=O + [H]	324
4-nitrophenyl	O=C=CCc1ccc([N+](=O)[O-])cc1	O=C=C[CH]c1ccc([N+](=O)[O-])cc1 + [H]	328
isopropenyl	C=C(C)CC=C=O	C=C(C)[CH]C=C=O + [H]	329
4-(trifluoromethyl)phenyl	O=C=CCc1ccc(C(F)(F)F)cc1	O=C=C[CH]c1ccc(C(F)(F)F)cc1 + [H]	332
4-pyridyl	O=C=CCc1ccncc1	O=C=C[CH]c1ccncc1 + [H]	332
4-aminophenyl	Nc1ccc(CC=C=O)cc1	Nc1ccc([CH]C=C=O)cc1 + [H]	332
4-chlorophenyl	O=C=CCc1ccc(Cl)cc1	O=C=C[CH]c1ccc(Cl)cc1 + [H]	332
ethynyl	C#CCC=C=O	C#C[CH]C=C=O + [H]	333
phenyl	O=C=CCc1ccccc1	O=C=C[CH]c1ccccc1 + [H]	333
4-methoxyphenyl	COc1ccc(CC=C=O)cc1	COc1ccc([CH]C=C=O)cc1 + [H]	334
4-methylphenyl	Cc1ccc(CC=C=O)cc1	Cc1ccc([CH]C=C=O)cc1 + [H]	334
acetyl	CC(=O)CC=C=O	CC(=O)[CH]C=C=O + [H]	336
carboxy	O=C=CCC(=O)O	O=C=C[CH]C(=O)O + [H]	337
methoxycarbonyl	COC(=O)CC=C=O	COC(=O)[CH]C=C=O + [H]	338
cyano	N#CCC=C=O	N#C[CH]C=C=O + [H]	342
nitro	O=C=CC[N+](=O)[O-]	O=C=C[CH][N+](=O)[O-] + [H]	352
silyl	O=C=CC[SiH3]	O=C=C[CH][SiH3] + [H]	358
amino	NCC=C=O	N[CH]C=C=O + [H]	363
mercapto	O=C=CCS	O=C=C[CH]S + [H]	364
oxiranyl	O=C=CCC1CO1	O=C=C[CH]C1CO1 + [H]	365
dimethylamino	CN(C)CC=C=O	CN(C)[CH]C=C=O + [H]	365
cyclopropyl	O=C=CCC1CC1	O=C=C[CH]C1CC1 + [H]	368
cyclobutyl	O=C=CCC1CCC1	O=C=C[CH]C1CCC1 + [H]	369
methoxy	COCC=C=O	CO[CH]C=C=O + [H]	369
methoxymethyl	COCCC=C=O	COC[CH]C=C=O + [H]	370
chloro	O=C=CCCl	O=C=C[CH]Cl + [H]	371
ethyl	CCCC=C=O	CC[CH]C=C=O + [H]	371
2-hydroxyethyl	O=C=CCCCO	O=C=C[CH]CCO + [H]	371
allyl	C=CCCC=C=O	C=CC[CH]C=C=O + [H]	373
fluoromethyl	O=C=CCCF	O=C=C[CH]CF + [H]	373
2-oxopropyl	CC(=O)CCC=C=O	CC(=O)C[CH]C=C=O + [H]	374
aminomethyl	NCCC=C=O	NC[CH]C=C=O + [H]	376
phenoxy	O=C=CCOc1ccccc1	O=C=C[CH]Oc1ccccc1 + [H]	376
isopropyl	CC(C)CC=C=O	CC(C)[CH]C=C=O + [H]	376
H	CC=C=O	[CH2]C=C=O + [H]	377
cyanomethyl	N#CCCC=C=O	N#CC[CH]C=C=O + [H]	377
trifluoromethyl	O=C=CCC(F)(F)F	O=C=C[CH]C(F)(F)F + [H]	378
tert-butyl	CC(C)(C)CC=C=O	CC(C)(C)[CH]C=C=O + [H]	379
trifluoromethoxy	O=C=CCOC(F)(F)F	O=C=C[CH]OC(F)(F)F + [H]	381
fluoro	O=C=CCF	O=C=C[CH]F + [H]	393

substituent	molecule	product	bond dissociation enthalpy (kJ/mol)
dimethylamino	CN(C)c1cc(O)n[nH]1	CN(C)C1=CC(O)=N[N]1 + [H]	351
amino	Nc1cc(O)n[nH]1	NC1=CC(O)=N[N]1 + [H]	362
methoxy	COc1cc(O)n[nH]1	COC1=CC(O)=N[N]1 + [H]	381
methylthio	CSc1cc(O)n[nH]1	CSC1=CC(O)=N[N]1 + [H]	384
acetamido	CC(=O)Nc1cc(O)n[nH]1	CC(=O)NC1=CC(O)=N[N]1 + [H]	386
mercapto	Oc1cc(S)[nH]n1	OC1=N[N]C(S)=C1 + [H]	390
phenyl	Oc1cc(-c2ccccc2)[nH]n1	OC1=N[N]C(c2ccccc2)=C1 + [H]	395
vinyl	C=Cc1cc(O)n[nH]1	C=CC1=CC(O)=N[N]1 + [H]	395
fluoro	Oc1cc(F)[nH]n1	OC1=N[N]C(F)=C1 + [H]	395
acetoxy	CC(=O)Oc1cc(O)n[nH]1	CC(=O)OC1=CC(O)=N[N]1 + [H]	397
cyclopropyl	Oc1cc(C2CC2)[nH]n1	OC1=N[N]C(C2CC2)=C1 + [H]	399
tert-butyl	CC(C)(C)c1cc(O)n[nH]1	CC(C)(C)C1=CC(O)=N[N]1 + [H]	401
chloro	Oc1cc(Cl)[nH]n1	OC1=N[N]C(Cl)=C1 + [H]	403
ethyl	CCc1cc(O)n[nH]1	CCC1=CC(O)=N[N]1 + [H]	404
isopropyl	CC(C)c1cc(O)n[nH]1	CC(C)C1=CC(O)=N[N]1 + [H]	404
methyl	Cc1cc(O)n[nH]1	CC1=CC(O)=N[N]1 + [H]	404
bromo	Oc1cc(Br)[nH]n1	OC1=N[N]C(Br)=C1 + [H]	405
benzyl	Oc1cc(Cc2ccccc2)[nH]n1	OC1=N[N]C(Cc2ccccc2)=C1 + [H]	405
ethynyl	C#Cc1cc(O)n[nH]1	C#CC1=CC(O)=N[N]1 + [H]	408
hydroxymethyl	OCc1cc(O)n[nH]1	OCC1=CC(O)=N[N]1 + [H]	410
carbamoyl	NC(=O)c1cc(O)n[nH]1	NC(=O)C1=CC(O)=N[N]1 + [H]	410
aminomethyl	NCc1cc(O)n[nH]1	NCC1=CC(O)=N[N]1 + [H]	410
cyano	N#Cc1cc(O)n[nH]1	N#CC1=CC(O)=N[N]1 + [H]	414
H	Oc1cc[nH]n1	OC1=N[N]C=C1 + [H]	414
trifluoromethyl	Oc1cc(C(F)(F)F)[nH]n1	OC1=N[N]C(C(F)(F)F)=C1 + [H]	420
methylsulfonyl	CS(=O)(=O)c1cc(O)n[nH]1	CS(=O)(=O)C1=CC(O)=N[N]1 + [H]	420
acetyl	CC(=O)c1cc(O)n[nH]1	CC(=O)C1=CC(O)=N[N]1 + [H]	421
formyl	O=Cc1cc(O)n[nH]1	O=CC1=CC(O)=N[N]1 + [H]	421
nitro	O=[N+]([O-])c1cc(O)n[nH]1	O=[N+]([O-])C1=CC(O)=N[N]1 + [H]	426
methoxycarbonyl	COC(=O)c1cc(O)n[nH]1	COC(=O)C1=CC(O)=N[N]1 + [H]	428
carboxy	O=C(O)c1cc(O)n[nH]1	O=C(O)C1=CC(O)=N[N]1 + [H]	428

Deprotonation enthalpy:

substituent	molecule	product	deprotonation enthalpy (kJ/mol)
carboxy	CC(=O)CC(=O)CC(=O)O	CC(=O)CC(=O)[CH-]C(=O)O	1359
nitro	CC(=O)CC(=O)C[N+](=O)[O-]	CC(=O)CC(=O)[CH-][N+](=O)[O-]	1362
cyano	CC(=O)CC(=O)CC#N	CC(=O)CC(=O)[CH-]C#N	1387
methylsulfonyl	CC(=O)CC(=O)CS(C)(=O)=O	CC(=O)CC(=O)[CH-]S(C)(=O)=O	1391
2-thienyl	CC(=O)CC(=O)Cc1cccs1	CC(=O)CC(=O)[CH-]c1cccs1	1425
phenyl	CC(=O)CC(=O)Cc1ccccc1	CC(=O)CC(=O)[CH-]c1ccccc1	1430
ethynyl	C#CCC(=O)CC(C)=O	C#C[CH-]C(=O)CC(C)=O	1433
dimethylphosphino	CC(=O)CC(=O)CP(C)C	CC(=O)CC(=O)[CH-]P(C)C	1448
methylthio	CSCC(=O)CC(C)=O	CS[CH-]C(=O)CC(C)=O	1454
chloro	CC(=O)CC(=O)CCl	CC(=O)CC(=O)[CH-]Cl	1455
fluoro	CC(=O)CC(=O)CF	CC(=O)CC(=O)[CH-]F	1483
amino	CC(=O)CC(=O)CN	CC(=O)CC(=O)[CH-]N	1485
cyclopropyl	CC(=O)CC(=O)CC1CC1	CC(=O)CC(=O)[CH-]C1CC1	1486
dimethylamino	CC(=O)CC(=O)CN(C)C	CC(=O)CC(=O)[CH-]N(C)C	1491
ethyl	CCCC(=O)CC(C)=O	CC[CH-]C(=O)CC(C)=O	1492
H	CC(=O)CC(C)=O	[CH2-]C(=O)CC(C)=O	1499